Bond lengths and angles of C=C[C@H](OC/C=C/N)C(=C)C, calculated (isolated molecules, atoms numbered as in the SMILES, hydrogens last):

| bond | length (Å) |
| --- | --- |
| C1=C2 | 1.331 |
| C2-C3 | 1.500 |
| C3-O4 | 1.414 |
| O4-C5 | 1.427 |
| C5-C6 | 1.491 |
| C6=C7 | 1.337 |
| C7-N8 | 1.390 |
| C3-C9 | 1.516 |
| C9=C10 | 1.334 |
| C9-C11 | 1.497 |
| C1-H12 | 1.080 |
| C1-H13 | 1.080 |
| C2-H14 | 1.084 |
| C3-H15 | 1.097 |
| C5-H16 | 1.089 |
| C5-H17 | 1.095 |
| C6-H18 | 1.085 |
| C7-H19 | 1.084 |
| N8-H20 | 1.005 |
| N8-H21 | 1.007 |
| C10-H22 | 1.082 |
| C10-H23 | 1.082 |
| C11-H24 | 1.091 |
| C11-H25 | 1.090 |
| C11-H26 | 1.088 |

| angle | value (degrees) |
| --- | --- |
| C1-C2-C3 | 124.9 |
| C2-C3-O4 | 108.7 |
| C2-C3-C9 | 110.5 |
| O4-C3-C9 | 111.6 |
| C3-O4-C5 | 113.3 |
| O4-C5-C6 | 113.2 |
| C5-C6-C7 | 122.0 |
| C6-C7-N8 | 126.1 |
| C3-C9-C10 | 120.4 |
| C3-C9-C11 | 116.4 |
| C10-C9-C11 | 123.2 |